Bond dissociation enthalpies (calculated, isolated molecules, 298.15 K, some bonds left out, ±1.9 kJ/mol)

**CP(C)CC(=N)N**

| bond | radicals formed | bond dissociation enthalpy (kJ/mol) |
| --- | --- | --- |
| N-H | CP(C)CC([NH])=N + [H] (hydrogen atom) | 423.7 |
| C-H | [CH2]P(C)CC(=N)N + [H] (hydrogen atom) | 409.7 |
| C-N | CP(C)C[C]=N + [NH2] (amino radical) | 406.5 |
| N-H | CP(C)CC(=[N])N + [H] (hydrogen atom) | 401.9 |
| C-H | CP(C)[CH]C(=N)N + [H] (hydrogen atom) | 381.1 |
| C-C | [CH2]P(C)C + N=[C]N | 361.7 |
| C-P | [CH3] (methyl radical) + C[P]CC(=N)N | 312.8 |
| C-P | C[P]C + [CH2]C(=N)N | 285.0 |

**CP(C)CC(=N)c1ccc(C#N)cc1**

| bond | radicals formed | bond dissociation enthalpy (kJ/mol) |
| --- | --- | --- |
| C-C | CP(C)CC(=N)c1cc[c]cc1 + [C]#N | 562.0 |
| C-H | CP(C)CC(=N)c1c[c]c(C#N)cc1 + [H] (hydrogen atom) | 478.2 |
| C-H | CP(C)CC(=N)c1[c]cc(C#N)cc1 + [H] (hydrogen atom) | 468.7 |
| C-C | CP(C)C[C]=N + N#Cc1cc[c]cc1 | 428.6 |
| C-H | [CH2]P(C)CC(=N)c1ccc(C#N)cc1 + [H] (hydrogen atom) | 409.7 |
| N-H | CP(C)CC(=[N])c1ccc(C#N)cc1 + [H] (hydrogen atom) | 385.1 |
| C-H | CP(C)[CH]C(=N)c1ccc(C#N)cc1 + [H] (hydrogen atom) | 373.2 |
| C-C | [CH2]P(C)C + N#Cc1ccc([C]=N)cc1 | 354.2 |
| C-P | [CH3] (methyl radical) + C[P]CC(=N)c1ccc(C#N)cc1 | 310.3 |
| C-P | C[P]C + [CH2]C(=N)c1ccc(C#N)cc1 | 274.0 |

**CP(C)CC(=N)c1ccc(Cl)cc1**

| bond | radicals formed | bond dissociation enthalpy (kJ/mol) |
| --- | --- | --- |
| C-H | CP(C)CC(=N)c1c[c]c(Cl)cc1 + [H] (hydrogen atom) | 475.2 |
| C-H | CP(C)CC(=N)c1[c]cc(Cl)cc1 + [H] (hydrogen atom) | 462.7 |
| C-C | CP(C)C[C]=N + Clc1cc[c]cc1 | 427.3 |
| C-H | [CH2]P(C)CC(=N)c1ccc(Cl)cc1 + [H] (hydrogen atom) | 406.3 |
| C-Cl | CP(C)CC(=N)c1cc[c]cc1 + [Cl] (chlorine atom) | 405.9 |
| N-H | CP(C)CC(=[N])c1ccc(Cl)cc1 + [H] (hydrogen atom) | 381.0 |
| C-H | CP(C)[CH]C(=N)c1ccc(Cl)cc1 + [H] (hydrogen atom) | 371.3 |
| C-C | [CH2]P(C)C + N=[C]c1ccc(Cl)cc1 | 348.9 |
| C-P | [CH3] (methyl radical) + C[P]CC(=N)c1ccc(Cl)cc1 | 306.7 |
| C-P | C[P]C + [CH2]C(=N)c1ccc(Cl)cc1 | 270.0 |

**CP(C)CC=N**

| bond | radicals formed | bond dissociation enthalpy (kJ/mol) |
| --- | --- | --- |
| C-H | [CH2]P(C)CC=N + [H] (hydrogen atom) | 408.7 |
| C-H | CP(C)C[C]=N + [H] (hydrogen atom) | 399.1 |
| N-H | CP(C)CC=[N] + [H] (hydrogen atom) | 376.2 |
| C-H | CP(C)[CH]C=N + [H] (hydrogen atom) | 368.2 |
| C-C | [CH2]P(C)C + [CH]=N | 355.5 |
| C-P | [CH3] (methyl radical) + C[P]CC=N | 310.1 |
| C-P | C[P]C + [CH2]C=N | 266.1 |

**CS(=O)C(=N)CCN**

| bond | radicals formed | bond dissociation enthalpy (kJ/mol) |
| --- | --- | --- |
| N-H | CS(=O)C(=N)CC[NH] + [H] (hydrogen atom) | 421.2 |
| C-H | [CH2]S(=O)C(=N)CCN + [H] (hydrogen atom) | 421.1 |
| C-C | CS(=O)[C]=N + [CH2]CN | 393.2 |
| C-H | CS(=O)C(=N)[CH]CN + [H] (hydrogen atom) | 383.9 |
| C-H | CS(=O)C(=N)C[CH]N + [H] (hydrogen atom) | 381.4 |
| C-N | [CH2]CC(=N)S(C)=O + [NH2] (amino radical) | 366.2 |
| C-C | [CH2]C(=N)S(C)=O + [CH2]N | 314.1 |
| C-S | C[S]=O + N=[C]CCN | 223.7 |
| C-S | [CH3] (methyl radical) + N=C(CCN)[S]=O | 223.3 |

**CS(=O)CC(=N)c1ccc(C(F)(F)F)cc1**

| bond | radicals formed | bond dissociation enthalpy (kJ/mol) |
| --- | --- | --- |
| C-F | CS(=O)CC(=N)c1ccc([C](F)F)cc1 + [F] (fluorine atom) | 488.7 |
| C-H | CS(=O)CC(=N)c1c[c]c(C(F)(F)F)cc1 + [H] (hydrogen atom) | 474.4 |
| C-H | CS(=O)CC(=N)c1[c]cc(C(F)(F)F)cc1 + [H] (hydrogen atom) | 464.4 |
| C-C | CS(=O)CC(=N)c1cc[c]cc1 + F[C](F)F | 457.2 |
| C-C | CS(=O)C[C]=N + FC(F)(F)c1cc[c]cc1 | 424.2 |
| C-H | [CH2]S(=O)CC(=N)c1ccc(C(F)(F)F)cc1 + [H] (hydrogen atom) | 422.1 |
| C-H | CS(=O)[CH]C(=N)c1ccc(C(F)(F)F)cc1 + [H] (hydrogen atom) | 383.0 |
| N-H | CS(=O)CC(=[N])c1ccc(C(F)(F)F)cc1 + [H] (hydrogen atom) | 381.9 |
| C-C | [CH2]S(C)=O + N=[C]c1ccc(C(F)(F)F)cc1 | 365.2 |
| C-S | [CH3] (methyl radical) + N=C(C[S]=O)c1ccc(C(F)(F)F)cc1 | 230.7 |
| C-S | C[S]=O + [CH2]C(=N)c1ccc(C(F)(F)F)cc1 | 184.1 |

**CSC(=N)CB(O)O**

| bond | radicals formed | bond dissociation enthalpy (kJ/mol) |
| --- | --- | --- |
| B-O | CSC(=N)C[B]O + [OH] (hydroxyl radical) | 628.5 |
| O-H | CSC(=N)CB([O])O + [H] (hydrogen atom) | 504.1 |
| C-B | [CH2]C(=N)SC + O[B]O | 420.0 |
| C-H | [CH2]SC(=N)CB(O)O + [H] (hydrogen atom) | 397.5 |
| N-H | CSC(=[N])CB(O)O + [H] (hydrogen atom) | 385.6 |
| C-H | CSC(=N)[CH]B(O)O + [H] (hydrogen atom) | 376.1 |
| C-C | CS[C]=N + [CH2]B(O)O | 363.9 |
| C-S | C[S] + N=[C]CB(O)O | 312.9 |
| C-S | [CH3] (methyl radical) + N=C([S])CB(O)O | 307.6 |

**CSC(C)=N**

| bond | radicals formed | bond dissociation enthalpy (kJ/mol) |
| --- | --- | --- |
| C-H | [CH2]SC(C)=N + [H] (hydrogen atom) | 399.6 |
| C-H | [CH2]C(=N)SC + [H] (hydrogen atom) | 396.9 |
| N-H | CSC(C)=[N] + [H] (hydrogen atom) | 382.8 |
| C-C | CS[C]=N + [CH3] (methyl radical) | 368.3 |
| C-S | C[S] + C[C]=N | 317.0 |
| C-S | [CH3] (methyl radical) + CC(=N)[S] | 312.3 |